Computed forces (±9 meV/Å), one bond to hydrogen stretched or pressed. Atoms in the order of the SMILES, hydrogens last

| molecule | bond | relaxed length (Å) | length (Å) | force on H, away from its neighbour (meV/Å) | energy above the relaxed shape (meV) |
| --- | --- | --- | --- | --- | --- |
| OCOCS | C4–H9 | 1.089 | 1.003 | 3696 | 147 |
| NC[C@@H](O)[C@@H](O)CC(F)F | N1–H11 | 1.011 | 1.315 | -5318 | 1108 |
| C=C[C@@H](CO)OC/C=C/c1cccs1 | C1–H15 | 1.083 | 0.954 | 6573 | 374 |
| CP(C)C=C=CC(F)(F)F | C6–H18 | 1.082 | 1.191 | -2789 | 168 |